Effects of one substituent (computed, isolated molecules, 298.15 K, from a machine-learned potential, ±0.4 kcal/mol):

**Bond dissociation enthalpy**

substituent	molecule	product	bond dissociation enthalpy (kcal/mol)
carboxymethyl	C[SiH2]CC(=O)O	[CH2][SiH2]CC(=O)O + [H]	100.3
cyclopropyl	C[SiH2]C1CC1	[CH2][SiH2]C1CC1 + [H]	101.3
aminomethyl	C[SiH2]CN	[CH2][SiH2]CN + [H]	101.3
methyl	C[SiH2]C	[CH2][SiH2]C + [H]	101.4
methylsulfonyl	C[SiH2]S(C)(=O)=O	[CH2][SiH2]S(C)(=O)=O + [H]	101.7

**Proton affinity**

substituent	molecule	product	proton affinity (kcal/mol)
bromo	CN(C)C(=O)CCC(=O)Br	CN(C)C(=[OH+])CCC(=O)Br	218.5
methylsulfonyl	CN(C)C(=O)CCC(=O)S(C)(=O)=O	CN(C)C(=[OH+])CCC(=O)S(C)(=O)=O	222.8
H	CN(C)C(=O)CCC=O	CN(C)C(=[OH+])CCC=O	224.6
hydroxy	CN(C)C(=O)CCC(=O)O	CN(C)C(=[OH+])CCC(=O)O	225.9
amino	CN(C)C(=O)CCC(N)=O	CN(C)C(=[OH+])CCC(N)=O	232.1